**Conformers (computed, isolated molecules, atoms numbered as in the SMILES, hydrogens last, ±0.1 kcal/mol)**

**CSCOC(=O)OCC(N)=O**

conformer: shape | energy above the lowest (kcal/mol)
1: C1-S2-C3-O4 -69°; S2-C3-O4-C5 -78°; C3-O4-C5-O6 -8°; O4-C5-O7-C8 177°; C5-O7-C8-C9 87°; hydrogen bond N10-H···O6 2.09 Å | 0.00
2: C1-S2-C3-O4 -84°; S2-C3-O4-C5 92°; C3-O4-C5-O6 4°; O4-C5-O7-C8 173°; C5-O7-C8-C9 -84° | 0.02
3: C1-S2-C3-O4 70°; S2-C3-O4-C5 179°; C3-O4-C5-O6 -2°; O4-C5-O7-C8 175°; C5-O7-C8-C9 -92° | 1.15
4: C1-S2-C3-O4 -70°; S2-C3-O4-C5 -85°; C3-O4-C5-O6 -11°; O4-C5-O7-C8 -11°; C5-O7-C8-C9 -69° | 1.25
5: C1-S2-C3-O4 -70°; S2-C3-O4-C5 -173°; C3-O4-C5-O6 0°; O4-C5-O7-C8 177°; C5-O7-C8-C9 -99° | 1.43

**CSCOC(=O)OCC=O**

1: C1-S2-C3-O4 69°; S2-C3-O4-C5 180°; C3-O4-C5-O6 -3°; O4-C5-O7-C8 -174°; C5-O7-C8-C9 74° | 0.00
2: C1-S2-C3-O4 69°; S2-C3-O4-C5 175°; C3-O4-C5-O6 -1°; O4-C5-O7-C8 -180°; C5-O7-C8-C9 -70° | 0.35
3: C1-S2-C3-O4 -70°; S2-C3-O4-C5 -179°; C3-O4-C5-O6 1°; O4-C5-O7-C8 -178°; C5-O7-C8-C9 -69° | 0.36
4: C1-S2-C3-O4 -70°; S2-C3-O4-C5 -79°; C3-O4-C5-O6 177°; O4-C5-O7-C8 -174°; C5-O7-C8-C9 77° | 1.93
5: C1-S2-C3-O4 68°; S2-C3-O4-C5 177°; C3-O4-C5-O6 -2°; O4-C5-O7-C8 179°; C5-O7-C8-C9 174° | 2.29